**Tautomers (calculated, gas phase, 298.15 K, machine-learned potential, ±0.02 eV)**

| tautomer A | tautomer B | ΔH (A to B) (eV) | ΔG (A to B) (eV) | B at equilibrium (%) |
| --- | --- | --- | --- | --- |
| Nc1ccc(CC=NO)cc1 | Nc1ccc(CCN=O)cc1 | 0.662 | 0.650 | <1 |